Calculated bond dissociation enthalpy by substituent (isolated molecules, 298.15 K, machine-learned potential, ±0.02 eV)

substituent: molecule | product | bond dissociation enthalpy (eV)
vinyl: C=CCC(OC)(OC)C1CC1 | [CH2]C=C + CO[C](OC)C1CC1 | 3.161
4-fluorophenyl: COC(Cc1ccc(F)cc1)(OC)C1CC1 | CO[C](OC)C1CC1 + [CH2]c1ccc(F)cc1 | 3.318
hydroxy: COC(CO)(OC)C1CC1 | CO[C](OC)C1CC1 + [CH2]O | 3.694
chloro: COC(CCl)(OC)C1CC1 | CO[C](OC)C1CC1 + [CH2]Cl | 3.704
H: COC(C)(OC)C1CC1 | CO[C](OC)C1CC1 + [CH3] | 3.829
cyanomethyl: COC(CCC#N)(OC)C1CC1 | CO[C](OC)C1CC1 + [CH2]CC#N | 3.851

tert-butyl: CC(CC(C)(C)C)C1CC1 | [CH3] + CC(C)(C)C[CH]C1CC1 | 3.629
methylsulfonyl: CC(CS(C)(=O)=O)C1CC1 | [CH3] + CS(=O)(=O)C[CH]C1CC1 | 3.666
methylthio: CSCC(C)C1CC1 | CSC[CH]C1CC1 + [CH3] | 3.694
mercapto: CC(CS)C1CC1 | [CH3] + SC[CH]C1CC1 | 3.707
benzyl: CC(CCc1ccccc1)C1CC1 | [CH3] + [CH](CCc1ccccc1)C1CC1 | 3.742
dimethylamino: CC(CN(C)C)C1CC1 | [CH3] + CN(C)C[CH]C1CC1 | 3.743
ethyl: CCCC(C)C1CC1 | CCC[CH]C1CC1 + [CH3] | 3.756
methyl: CCC(C)C1CC1 | CC[CH]C1CC1 + [CH3] | 3.757
acetoxy: CC(=O)OCC(C)C1CC1 | CC(=O)OC[CH]C1CC1 + [CH3] | 3.777
vinyl: C=CCC(C)C1CC1 | C=CC[CH]C1CC1 + [CH3] | 3.784
carboxy: CC(CC(=O)O)C1CC1 | [CH3] + O=C(O)C[CH]C1CC1 | 3.816
cyano: CC(CC#N)C1CC1 | [CH3] + N#CC[CH]C1CC1 | 3.845

dimethylamino: CN(C)c1cccnc1N | CN(C)c1c[c]cnc1N + [H] | 4.929
methoxy: COc1cccnc1N | COc1c[c]cnc1N + [H] | 4.943
phenyl: Nc1ncccc1-c1ccccc1 | Nc1nc[c]cc1-c1ccccc1 + [H] | 4.958
mercapto: Nc1ncccc1S | Nc1nc[c]cc1S + [H] | 4.961
acetoxy: CC(=O)Oc1cccnc1N | CC(=O)Oc1c[c]cnc1N + [H] | 4.963
acetamido: CC(=O)Nc1cccnc1N | CC(=O)Nc1c[c]cnc1N + [H] | 4.963
fluoro: Nc1ncccc1F | Nc1nc[c]cc1F + [H] | 4.963
2-furyl: Nc1ncccc1-c1ccco1 | Nc1nc[c]cc1-c1ccco1 + [H] | 4.964
H: Nc1ccccn1 (2-aminopyridine) | Nc1cc[c]cn1 + [H] | 4.966
ethynyl: C#Cc1cccnc1N | C#Cc1c[c]cnc1N + [H] | 4.974
formyl: Nc1ncccc1C=O | Nc1nc[c]cc1C=O + [H] | 4.990
methylsulfonyl: CS(=O)(=O)c1cccnc1N | CS(=O)(=O)c1c[c]cnc1N + [H] | 4.994